One bond to hydrogen stretched or pressed, computed positions (Å) and forces (meV/Å, ±9). Atoms in the order of the SMILES, hydrogens last

molecule	bond	relaxed length (Å)	length (Å)	force on H, away from its neighbour (meV/Å)	energy above the relaxed shape (meV)
O=C(/C=C/C(O)O)CCO	C9–H18	1.087	1.197	-2646	160

O=C(/C=C/C(O)O)CCO

20
positions, forces
O -0.823 -0.664 1.514 -1 3 -1
C 0.033 -0.049 0.903 -17 -19 21
C 0.182 -0.165 -0.571 -2 8 -25
C -0.632 -0.949 -1.280 12 -5 10
C -0.575 -1.108 -2.767 2 -4 19
O 0.421 -0.263 -3.274 -10 -12 -24
O -1.827 -0.849 -3.351 11 -20 -15
C 0.995 0.879 1.603 29 86 69
C 0.823 0.874 3.110 1509 1504 1004
O -0.454 1.338 3.500 156 60 6
H 0.965 0.401 -1.057 -9 -5 6
H -1.407 -1.511 -0.773 6 7 -4
H -0.368 -2.150 -3.021 -3 9 -4
H 0.447 -0.393 -4.225 1 6 19
H -2.101 0.030 -3.074 -5 22 9
H 0.835 1.885 1.205 5 -7 -6
H 2.012 0.593 1.324 17 -2 -8
H 1.621 1.611 3.612 -1754 -1644 -1106
H 1.004 -0.133 3.496 58 60 46
H -1.080 0.689 3.168 -8 -47 -17